Deprotonation enthalpies (computed, isolated molecules, 298.15 K, ±3 kJ/mol):

O=C(CS)Nc1cccc(Cl)c1:

| ion formed | atom | deprotonation enthalpy (kJ/mol) |
| --- | --- | --- |
| O=C(C[S-])Nc1cccc(Cl)c1 | S | 1387 |
| O=C(CS)[N-]c1cccc(Cl)c1 | N | 1410 |
| O=C([CH-]S)Nc1cccc(Cl)c1 | C | 1465 |

O=C(CS)Nc1cccc(S)c1:

| ion formed | atom | deprotonation enthalpy (kJ/mol) |
| --- | --- | --- |
| O=C(C[S-])Nc1cccc(S)c1 | S | 1390 |
| O=C(CS)Nc1cccc([S-])c1 | S | 1396 |
| O=C(CS)[N-]c1cccc(S)c1 | N | 1421 |
| O=C([CH-]S)Nc1cccc(S)c1 | C | 1469 |

O=C(C[N+](=O)[O-])Nc1cccc(Br)c1:

| ion formed | atom | deprotonation enthalpy (kJ/mol) |
| --- | --- | --- |
| O=C([CH-][N+](=O)[O-])Nc1cccc(Br)c1 | C | 1345 |
| O=C(C[N+](=O)[O-])[N-]c1cccc(Br)c1 | N | 1379 |

O=C(C[N+](=O)[O-])Nc1cccc(C(=O)O)c1:

| ion formed | atom | deprotonation enthalpy (kJ/mol) |
| --- | --- | --- |
| O=C([CH-][N+](=O)[O-])Nc1cccc(C(=O)O)c1 | C | 1346 |
| O=C(C[N+](=O)[O-])[N-]c1cccc(C(=O)O)c1 | N | 1381 |
| O=C(C[N+](=O)[O-])Nc1cccc(C(=O)[O-])c1 | O | 1392 |

O=C(C[N+](=O)[O-])Nc1cccc(C(F)(F)F)c1:

| ion formed | atom | deprotonation enthalpy (kJ/mol) |
| --- | --- | --- |
| O=C([CH-][N+](=O)[O-])Nc1cccc(C(F)(F)F)c1 | C | 1339 |
| O=C(C[N+](=O)[O-])[N-]c1cccc(C(F)(F)F)c1 | N | 1372 |

O=C(C[N+](=O)[O-])Nc1cccc(C2CC2)c1:

| ion formed | atom | deprotonation enthalpy (kJ/mol) |
| --- | --- | --- |
| O=C([CH-][N+](=O)[O-])Nc1cccc(C2CC2)c1 | C | 1362 |
| O=C(C[N+](=O)[O-])[N-]c1cccc(C2CC2)c1 | N | 1408 |